Proton affinities, computed (gas phase, 298.15 K, ±0.6 kcal/mol)

COC(=O)C1CCCNN(C(F)F)C1:

| ion formed | atom | proton affinity (kcal/mol) |
| --- | --- | --- |
| COC(=O)C1CCC[NH2+]N(C(F)F)C1 | N | 218.6 |
| COC(=O)C1CCCN[NH+](C(F)F)C1 | N | 218.4 |
| COC(=[OH+])C1CCCNN(C(F)F)C1 | O | 199.1 |
| C[OH+]C(=O)C1CCCNN(C(F)F)C1 | O | 185.3 |

CSC=Cc1cccc(C)c1:

| ion formed | atom | proton affinity (kcal/mol) |
| --- | --- | --- |
| C[SH+]C=Cc1cccc(C)c1 | S | 204.4 |

C#Cc1c(C#N)cccc1SC:

| ion formed | atom | proton affinity (kcal/mol) |
| --- | --- | --- |
| C#Cc1c(C#N)cccc1[SH+]C | S | 196.9 |
| C#Cc1c(C#[NH+])cccc1SC | N | 195.6 |

O=C1C=CC=CC1c1ccc(C(F)(F)F)cc1:

| ion formed | atom | proton affinity (kcal/mol) |
| --- | --- | --- |
| [OH+]=C1C=CC=CC1c1ccc(C(F)(F)F)cc1 | O | 209.1 |